Bond strengths (calculated, isolated molecules, 298.15 K, ±0.02 eV):

COPC

bond: radicals formed; bond dissociation enthalpy (eV)
- C-O: [CH3] + CP[O]; 2.387
- O-P: C[O] + C[PH]; 3.581
- C-P: CO[PH] + [CH3]; 3.070
- C-H: [CH2]OPC + [H]; 4.199
- P-H: CO[P]C + [H]; 3.269
- C-H: [CH2]POC + [H]; 4.265

COPCC(=O)O

- C-O: [CH3] + [O]PCC(=O)O; 2.538
- O-P: C[O] + O=C(O)C[PH]; 3.636
- C-P: CO[PH] + [CH2]C(=O)O; 2.886
- C-C: [CH2]POC + O=[C]O; 3.870
- C-O: COPC[C]=O + [OH]; 4.727
- C-H: [CH2]OPCC(=O)O + [H]; 4.253
- P-H: CO[P]CC(=O)O + [H]; 3.340
- C-H: COP[CH]C(=O)O + [H]; 4.010
- O-H: COPCC([O])=O + [H]; 4.755

COPCC1CCC1

- C-O: [CH3] + [O]PCC1CCC1; 2.386
- O-P: C[O] + [PH]CC1CCC1; 3.594
- C-P: CO[PH] + [CH2]C1CCC1; 2.998
- C-C: [CH2]POC + [CH]1CCC1; 3.759
- C-H: [CH2]OPCC1CCC1 + [H]; 4.192
- P-H: CO[P]CC1CCC1 + [H]; 3.292
- C-H: COP[CH]C1CCC1 + [H]; 4.148
- C-H: COPC[C]1CCC1 + [H]; 4.226
- C-H: COPCC1[CH]CC1 + [H]; 4.355
- C-H: COPCC1C[CH]C1 + [H]; 4.357

COc1ccc(CPOC(F)(F)F)cc1

- C-O: [CH3] + [O]c1ccc(CPOC(F)(F)F)cc1; 2.820
- C-O: C[O] + FC(F)(F)OPCc1cc[c]cc1; 4.432
- C-C: COc1cc[c]cc1 + [CH2]POC(F)(F)F; 4.410
- C-P: [CH2]c1ccc(OC)cc1 + FC(F)(F)O[PH]; 2.672
- O-P: COc1ccc(C[PH])cc1 + [O]C(F)(F)F; 4.163
- C-O: COc1ccc(CP[O])cc1 + F[C](F)F; 3.286
- C-F: COc1ccc(CPO[C](F)F)cc1 + [F]; 5.542
- C-H: [CH2]Oc1ccc(CPOC(F)(F)F)cc1 + [H]; 4.242
- C-H: COc1[c]cc(CPOC(F)(F)F)cc1 + [H]; 4.892
- C-H: COc1c[c]c(CPOC(F)(F)F)cc1 + [H]; 4.893
- C-H: COc1ccc([CH]POC(F)(F)F)cc1 + [H]; 3.780
- P-H: COc1ccc(C[P]OC(F)(F)F)cc1 + [H]; 3.411

COc1ccc(CP[Si](C)(C)C)cc1

- C-O: [CH3] + C[Si](C)(C)PCc1ccc([O])cc1; 2.764
- C-O: C[O] + C[Si](C)(C)PCc1cc[c]cc1; 4.417
- C-C: COc1cc[c]cc1 + [CH2]P[Si](C)(C)C; 4.285
- C-P: [CH2]c1ccc(OC)cc1 + C[Si](C)(C)[PH]; 2.566
- P-Si: COc1ccc(C[PH])cc1 + C[Si](C)C; 3.289
- C-Si: COc1ccc(CP[Si](C)C)cc1 + [CH3]; 3.866
- C-H: [CH2]Oc1ccc(CP[Si](C)(C)C)cc1 + [H]; 4.229
- C-H: COc1[c]cc(CP[Si](C)(C)C)cc1 + [H]; 4.875
- C-H: COc1c[c]c(CP[Si](C)(C)C)cc1 + [H]; 4.863
- C-H: COc1ccc([CH]P[Si](C)(C)C)cc1 + [H]; 3.662
- P-H: COc1ccc(C[P][Si](C)(C)C)cc1 + [H]; 3.528
- C-H: [CH2][Si](C)(C)PCc1ccc(OC)cc1 + [H]; 4.341

COc1ccc(PC)cc1

- C-O: [CH3] + CPc1ccc([O])cc1; 2.782
- C-O: C[O] + CPc1cc[c]cc1; 4.433
- C-P: COc1cc[c]cc1 + C[PH]; 3.714
- C-P: COc1ccc([PH])cc1 + [CH3]; 2.951
- C-H: [CH2]Oc1ccc(PC)cc1 + [H]; 4.240
- C-H: COc1[c]cc(PC)cc1 + [H]; 4.878
- C-H: COc1c[c]c(PC)cc1 + [H]; 4.871
- P-H: COc1ccc([P]C)cc1 + [H]; 3.308
- C-H: [CH2]Pc1ccc(OC)cc1 + [H]; 4.225

COc1ccc(PCCF)cc1

- C-O: [CH3] + [O]c1ccc(PCCF)cc1; 2.798
- C-O: C[O] + FCCPc1cc[c]cc1; 4.432
- C-P: COc1cc[c]cc1 + FCC[PH]; 3.759
- C-P: COc1ccc([PH])cc1 + [CH2]CF; 2.961
- C-C: [CH2]Pc1ccc(OC)cc1 + [CH2]F; 3.796
- C-F: [CH2]CPc1ccc(OC)cc1 + [F]; 4.827
- C-H: [CH2]Oc1ccc(PCCF)cc1 + [H]; 4.240
- C-H: COc1[c]cc(PCCF)cc1 + [H]; 4.878
- C-H: COc1c[c]c(PCCF)cc1 + [H]; 4.839
- P-H: COc1ccc([P]CCF)cc1 + [H]; 3.357
- C-H: COc1ccc(P[CH]CF)cc1 + [H]; 4.193
- C-H: COc1ccc(PC[CH]F)cc1 + [H]; 4.236

CP(C)CPC1CCC1

- C-P: [CH3] + C[P]CPC1CCC1; 3.203
- C-P: C[P]C + [CH2]PC1CCC1; 3.022
- C-P: [CH2]P(C)C + [PH]C1CCC1; 2.967
- C-P: CP(C)C[PH] + [CH]1CCC1; 3.124
- C-H: [CH2]P(C)CPC1CCC1 + [H]; 4.241
- C-H: CP(C)[CH]PC1CCC1 + [H]; 3.983
- P-H: CP(C)C[P]C1CCC1 + [H]; 3.455
- C-H: CP(C)CP[C]1CCC1 + [H]; 4.092
- C-H: CP(C)CPC1[CH]CC1 + [H]; 4.290
- C-H: CP(C)CPC1C[CH]C1 + [H]; 4.335